## Calculated isomers (gas phase, 298.15 K)

### C5H9ClO3S2 (±0.5 kcal/mol)

{"isomer": "CS(=O)(=O)[C@H]1CCS[C@H](Cl)O1", "relative_enthalpy_kcal_per_mol": 0.0}
{"isomer": "CS(=O)(=O)COC(=S)CCCl", "relative_enthalpy_kcal_per_mol": 4.1}

### C5H9NOSi (±0.18 kcal/mol)

{"isomer": "C=C[C@H]1NC(=O)[C@H]1[SiH3]", "relative_enthalpy_kcal_per_mol": 0.7}
{"isomer": "C=C[C@H]1NC(=O)[C@@H]1[SiH3]", "relative_enthalpy_kcal_per_mol": 0.0}